Calculated geometry (isolated molecules, Å, at the energy minimum)

CO/C(CCC#N)=N/Cc1ccc(F)cc1, C12H13FN2O:

Rotational constants (GHz): 0.686, 0.373, 0.289

29
C12H13FN2O
C -2.480 -0.453 -1.607
C 3.418 0.300 -1.672
C -3.031 -0.143 0.732
H 4.302 -0.293 -1.878
C 0.229 -2.159 2.300
C -1.421 0.434 -1.468
H 1.421 -2.238 0.586
H -3.661 -0.389 1.573
C -1.964 0.745 0.849
C 1.814 0.433 0.040
N -0.151 -2.600 3.299
C 1.383 -0.204 1.331
H 0.690 0.444 1.861
H -0.137 2.874 -0.674
H 2.260 -0.355 1.957
H -2.703 -0.929 -2.550
C 0.712 -1.559 1.058
H 0.140 2.266 0.945
O 2.927 -0.173 -0.419
H -1.763 1.202 1.810
H -0.137 -1.433 0.385
C 0.037 1.964 -0.101
H -0.787 0.649 -2.317
H 2.670 0.164 -2.450
C -3.266 -0.725 -0.498
N 1.268 1.369 -0.618
F -4.287 -1.586 -0.627
H 3.666 1.357 -1.609
C -1.148 1.040 -0.239

CO/C(CCC#N)=N\Cc1ccc(F)cc1, C12H13FN2O:

Rotational constants (GHz): 0.876, 0.236, 0.214

29
C12H13FN2O
H -3.178 0.992 -0.794
N -4.183 -0.467 -3.809
H -2.486 2.774 0.439
H -1.670 -1.323 -2.104
C -2.256 0.500 -1.107
F 5.247 -0.456 -0.106
H -0.943 3.404 1.040
H -0.310 -0.223 2.346
C 2.102 0.287 1.500
C -2.583 -0.835 -1.769
H -0.247 -1.955 2.005
C 3.251 -1.693 -0.082
C 1.935 -1.811 0.347
C 1.347 -0.826 1.142
C -0.089 -0.966 1.579
H 3.721 -2.448 -0.695
H 4.024 1.276 1.362
H 1.354 -2.677 0.059
N -0.989 -0.848 0.432
C -3.476 -0.643 -2.911
C -1.351 0.312 0.078
C -1.403 2.702 0.353
C 3.970 -0.575 0.300
H -1.095 2.942 -0.663
H -1.782 1.165 -1.832
C 3.424 0.422 1.085
H 1.652 1.059 2.109
O -0.933 1.417 0.750
H -3.051 -1.506 -1.053

CN(N)CC[C@H]1CCCC[C@H]([Si](C)(C)CCO)[C@H](S)C1, C15H34N2OSSi:

Rotational constants (GHz): 0.487, 0.155, 0.140

54
C15H34N2OSSi
H -2.062 -0.631 -2.333
H -3.426 3.912 -1.435
H 1.479 0.146 -1.943
H -0.719 -2.673 -2.185
C 1.312 0.795 0.088
H -4.880 0.833 -2.610
C 0.914 0.902 -1.388
C 2.000 -2.532 2.887
C -0.971 -0.562 -2.310
H -2.724 2.869 -3.547
C -3.222 2.957 -0.926
H -0.147 -0.209 3.851
H -0.730 2.882 -2.173
H -1.147 0.930 -0.786
Si 1.888 -0.686 2.490
H 4.177 -0.285 1.610
H -0.525 -2.997 0.143
H 4.130 -0.108 3.368
H 2.698 -2.654 3.723
H -2.214 2.986 -0.516
H -2.719 1.107 -3.648
H -1.068 -0.106 0.861
C -0.883 -2.012 -0.169
H 3.502 1.179 2.344
H 1.307 -0.255 4.842
H 1.285 1.867 -1.744
H 1.015 3.149 0.330
H -0.439 1.870 -3.571
H -0.631 -0.583 -3.352
H -1.975 -2.067 -0.148
H -3.931 2.838 -0.113
N -3.358 1.825 -1.824
O 3.587 -2.967 1.067
C -0.429 -0.988 0.883
C 0.904 0.082 3.884
C 1.051 -0.548 0.796
C 3.586 0.096 2.444
H -4.907 2.428 -2.963
H 2.565 -4.463 2.072
C 2.417 -3.434 1.735
S 0.541 2.141 1.071
C -2.488 1.945 -2.989
H 1.603 -1.285 0.199
H 2.388 0.972 0.140
C -1.006 1.933 -2.637
H 1.643 -3.453 0.969
N -4.729 1.753 -2.216
H 0.673 -1.787 -1.638
H 4.307 -2.963 1.701
C -0.586 0.792 -1.708
H 1.029 -2.870 3.264
H 0.954 1.169 3.858
H -0.624 -1.445 1.858
C -0.419 -1.796 -1.606

CN(N)CC[C@H]1CCCC[C@H]([Si](C)(C)CCO)[C@@H](S)C1, C15H34N2OSSi:

Rotational constants (GHz): 0.471, 0.133, 0.122

54
C15H34N2OSSi
H -1.872 -1.096 -1.479
H 4.766 -2.564 -0.463
C -2.010 1.020 -1.060
H 2.082 -1.831 -3.421
H -0.927 5.313 1.969
H 3.156 -4.434 -0.484
C 4.209 -2.839 0.438
H -2.311 -0.132 -2.853
C -0.214 -0.144 -2.507
H -0.020 -1.087 -3.023
H 4.839 -3.510 1.029
C -2.003 0.712 0.443
H -3.020 1.358 -1.301
H -0.956 3.018 1.887
H -0.146 0.635 -3.272
H 4.736 -1.282 1.497
C 0.888 0.135 -1.488
C -0.062 -1.005 0.617
H 0.083 1.141 0.898
H 3.530 -1.585 -2.452
Si 1.723 -2.567 -1.046
H -0.253 -3.949 -0.476
H 1.827 0.243 -2.035
H -3.643 2.069 0.805
O 3.909 -1.667 1.201
H 3.100 -3.204 -2.995
S 0.402 -2.046 2.050
H 2.394 -3.841 0.979
C 0.272 -3.695 -1.399
H 1.653 -1.585 2.184
H -0.802 0.306 2.149
C 2.907 -3.523 0.072
H -2.165 3.971 3.794
C -2.664 1.848 1.237
H 0.614 -4.627 -1.852
H -1.352 1.866 -1.279
H -3.695 3.260 3.237
H -0.864 -1.595 0.170
C 1.119 -0.894 -0.366
H -2.648 -0.165 0.577
N -1.887 5.487 1.664
H -2.832 1.499 2.257
H -1.844 5.746 0.687
H 0.705 1.116 -1.043
C -0.650 0.348 1.070
H -3.563 5.013 3.449
H -0.446 -3.239 -2.082
N -2.643 4.278 1.747
H -1.531 3.395 0.258
C -1.652 -0.154 -1.983
H 1.965 -0.511 0.217
C -3.036 4.118 3.135
C -1.861 3.142 1.267
C 2.691 -2.262 -2.626

CN(N)CC[C@H]1CCCC[C@@H]([Si](C)(C)CCO)[C@@H](S)C1, C15H34N2OSSi:

Rotational constants (GHz): 0.492, 0.126, 0.111

54
C15H34N2OSSi
H -4.374 -1.999 -1.925
C 0.513 1.016 1.334
Si -2.029 -2.277 -1.242
H 1.299 2.095 -0.379
O -4.478 -0.325 -3.930
H -3.111 -2.505 0.981
C -0.847 2.076 -0.651
H 4.470 3.940 2.311
H 5.138 3.532 3.905
H -0.500 0.790 1.687
H -1.474 -0.279 -0.116
H -0.121 1.827 -2.657
N 3.384 2.542 3.405
C -0.804 -0.951 -0.667
H -3.411 -3.925 -0.018
C 0.398 2.103 0.243
C 2.698 2.000 2.237
C -0.742 1.272 -1.949
H -2.138 -4.075 -2.918
H 3.273 1.154 1.820
H -3.680 -0.451 -1.498
H -2.425 -0.456 -3.688
H -0.273 -0.650 -2.773
C -1.326 -3.488 -2.483
H 0.909 -0.071 -1.651
C -0.168 -0.138 -1.812
H -1.092 3.102 -0.932
H -1.740 1.223 -2.393
H 1.727 -0.724 1.715
H 2.688 2.785 1.480
H -0.624 -4.176 -2.017
C 0.216 -1.396 0.391
H 0.400 3.066 0.760
H 0.740 2.444 2.944
H 5.324 2.400 2.550
H 2.813 1.341 4.880
H 3.957 0.677 3.916
H -1.844 -3.719 0.765
C 1.272 1.576 2.547
S 1.193 -2.795 -0.273
H 1.280 0.816 3.332
C 4.652 3.134 3.020
H -0.339 -1.775 1.251
H -0.810 -2.985 -3.303
H 2.042 -2.890 0.757
H -3.230 -1.974 -4.094
C 1.170 -0.299 0.875
H -4.397 -0.141 -4.868
C -3.326 -1.053 -3.513
C -3.481 -1.378 -2.044
H 1.914 -0.096 0.103
N 3.668 1.540 4.381
C -2.655 -3.190 0.263
H -1.698 1.731 -0.059

COC[C@H]1CCC1=O, C6H10O2:

Rotational constants (GHz): 3.267, 1.479, 1.300

18
C6H10O2
C 0.447 -0.097 2.109
H 1.582 -1.719 -2.248
H 1.247 -0.080 -2.848
H -1.770 -0.206 2.164
H 1.202 -0.833 1.838
C -0.746 0.805 0.477
C -0.945 -0.369 1.476
H -1.491 1.600 0.526
H -0.171 1.299 -1.528
O 1.314 2.064 1.166
O 0.484 -0.583 -0.990
C 0.550 1.144 1.229
H -1.431 0.050 -1.424
C 0.832 -0.936 -2.309
H -0.037 -1.310 -2.859
H 0.486 0.092 3.180
C -0.507 0.421 -0.964
H -1.044 -1.342 1.005